**Calculated conformers (isolated molecules, atoms numbered as in the SMILES, hydrogens last, machine-learned potential, ±0.4 kJ/mol)**

C=CC[C@@H](C=C)OC(=O)Cc1ccncc1

conformer	shape	energy above the lowest (kJ/mol)
1	C1-C2-C3-C4 117°; C2-C3-C4-C5 176°; C3-C4-C5-C6 120°; C3-C4-O7-C8 98°; C4-O7-C8-O9 6°	0.00
2	C1-C2-C3-C4 116°; C2-C3-C4-C5 178°; C3-C4-C5-C6 121°; C3-C4-O7-C8 103°; C4-O7-C8-O9 6°	0.48
3	C1-C2-C3-C4 -120°; C2-C3-C4-C5 71°; C3-C4-C5-C6 -117°; C3-C4-O7-C8 81°; C4-O7-C8-O9 4°	6.04
4	C1-C2-C3-C4 -118°; C2-C3-C4-C5 -69°; C3-C4-C5-C6 120°; C3-C4-O7-C8 75°; C4-O7-C8-O9 4°	6.92
5	C1-C2-C3-C4 106°; C2-C3-C4-C5 61°; C3-C4-C5-C6 116°; C3-C4-O7-C8 81°; C4-O7-C8-O9 4°	7.01

COP(=O)(OC)[C@@H](C)CNC(C)=O

conformer	shape	energy above the lowest (kJ/mol)
1	C1-O2-P3-O4 -37°; O2-P3-O5-C6 75°; O2-P3-C7-C8 61°; P3-C7-C9-N10 63°; C7-C9-N10-C11 112°; hydrogen bond N10-H···O4 2.11 Å	0.00
2	C1-O2-P3-O4 51°; O2-P3-O5-C6 152°; O2-P3-C7-C8 144°; P3-C7-C9-N10 51°; C7-C9-N10-C11 73°	6.05
3	C1-O2-P3-O4 179°; O2-P3-O5-C6 82°; O2-P3-C7-C8 177°; P3-C7-C9-N10 169°; C7-C9-N10-C11 -76°	9.84
4	C1-O2-P3-O4 -32°; O2-P3-O5-C6 69°; O2-P3-C7-C8 52°; P3-C7-C9-N10 -73°; C7-C9-N10-C11 -100°	10.60
5	C1-O2-P3-O4 -42°; O2-P3-O5-C6 54°; O2-P3-C7-C8 -25°; P3-C7-C9-N10 66°; C7-C9-N10-C11 81°; hydrogen bond N10-H···O4 2.17 Å	10.88

CC#CCC[C@@H](Br)[S@@](C)=O

conformer	shape	energy above the lowest (kJ/mol)
1	C3-C4-C5-C6 58°; C4-C5-C6-Br7 71°; C5-C6-S8-C9 -56°	0.00
2	C3-C4-C5-C6 58°; C4-C5-C6-Br7 65°; C5-C6-S8-C9 -177°	2.43
3	C3-C4-C5-C6 -179°; C4-C5-C6-Br7 74°; C5-C6-S8-C9 -55°	3.76
4	C3-C4-C5-C6 -57°; C4-C5-C6-Br7 173°; C5-C6-S8-C9 -176°	4.16
5	C3-C4-C5-C6 -61°; C4-C5-C6-Br7 167°; C5-C6-S8-C9 -52°	8.26

CN(C)[C@@]12CCS[C@@H]1[C@@H](NO)C[C@@]2(Cl)C(N)=O

conformer	shape	energy above the lowest (kJ/mol)
1	C1-N2-C4-C5 -62°; C8-C9-N10-O11 -55°; C9-N10-O11-H31 -121°; C12-C13-C15-N16 107°; C13-C15-N16-H34 176°; hydrogen bond N16-H···N2 1.87 Å	0.00
2	C1-N2-C4-C5 174°; C8-C9-N10-O11 50°; C9-N10-O11-H31 127°; C12-C13-C15-N16 158°; C13-C15-N16-H34 -34°; hydrogen bond N16-H···N2 2.12 Å	1.10
3	C1-N2-C4-C5 -86°; C8-C9-N10-O11 72°; C9-N10-O11-H31 -130°; C12-C13-C15-N16 38°; C13-C15-N16-H34 -7°; hydrogen bond N16-H···O11 2.00 Å	9.21
4	C1-N2-C4-C5 172°; C8-C9-N10-O11 -79°; C9-N10-O11-H31 125°; C12-C13-C15-N16 157°; C13-C15-N16-H34 -34°; hydrogen bond N16-H···N2 2.13 Å	11.09